Proton affinities, calculated (isolated molecules, 298.15 K, ±0.5 kcal/mol)

N#Cc1cnsc1

ion formed	atom	proton affinity (kcal/mol)
N#Cc1c[nH+]sc1	N	195.5
[NH+]#Cc1cnsc1	N	187.6

C=CC=CC(CC#N)OC=C

ion formed	atom	proton affinity (kcal/mol)
C=CC=CC(CC#[NH+])OC=C	N	193.1
C=CC=CC(CC#N)[OH+]C=C	O	189.1